**Acidities, computed (isolated molecules, 298.15 K, ±2 kJ/mol)**

O=Cc1cccc2cc([N+](=O)[O-])[nH]c12

ion formed	atom	deprotonation enthalpy (kJ/mol)
O=Cc1cccc2cc([N+](=O)[O-])[n-]c12	N	1375

O=Cc1cccc2cc[nH]c12

ion formed	atom	deprotonation enthalpy (kJ/mol)
O=Cc1cccc2cc[n-]c12	N	1445

O=[N+]([O-])c1cc2cccc(-c3ccccc3)c2[nH]1

ion formed	atom	deprotonation enthalpy (kJ/mol)
O=[N+]([O-])c1cc2cccc(-c3ccccc3)c2[n-]1	N	1382

O=[N+]([O-])c1cc2cccc(Br)c2[nH]1

ion formed	atom	deprotonation enthalpy (kJ/mol)
O=[N+]([O-])c1cc2cccc(Br)c2[n-]1	N	1375

O=[N+]([O-])c1cc2cccc(CO)c2[nH]1

ion formed	atom	deprotonation enthalpy (kJ/mol)
O=[N+]([O-])c1cc2cccc(CO)c2[n-]1	N	1367

O=[N+]([O-])c1cc2cccc(S)c2[nH]1

ion formed	atom	deprotonation enthalpy (kJ/mol)
O=[N+]([O-])c1cc2cccc([S-])c2[nH]1	S	1356
O=[N+]([O-])c1cc2cccc(S)c2[n-]1	N	1365

O=[N+]([O-])c1cccc2cc(-c3ccccc3)[nH]c12

ion formed	atom	deprotonation enthalpy (kJ/mol)
O=[N+]([O-])c1cccc2cc(-c3ccccc3)[n-]c12	N	1418

O=[N+]([O-])c1cccc2cc(C(F)(F)F)[nH]c12

ion formed	atom	deprotonation enthalpy (kJ/mol)
O=[N+]([O-])c1cccc2cc(C(F)(F)F)[n-]c12	N	1393